**Computed heats of reaction (gas phase, 298.15 K, ±0.7 kcal/mol)**

reaction	heat of reaction (kcal/mol)
Nc1ccc(C(O)(Cl)C=C[SiH3])cc1 + Cl (hydrogen chloride) -> Nc1ccc(C(O)C=C[SiH3])cc1 + ClCl (chlorine)	32.6
Nc1ccc(C(O)C2CC=CCC2[SiH3])cc1 -> Nc1ccc(C(O)C=C[SiH3])cc1 + C=CC=C (1,3-butadiene)	37.7
Nc1ccc(C(O)C=C[SiH3])c(Cl)c1 + Cl (hydrogen chloride) -> Nc1ccc(C(O)C=C[SiH3])cc1 + ClCl (chlorine)	29.1
Nc1ccc(C(O)C=C[SiH3])cc1[N+](=O)[O-] + O (water) -> Nc1ccc(C(O)C=C[SiH3])cc1 + O[N+](=O)[O-] (nitric acid)	32.3
Nc1ccc(C(=O)C=C[SiH3])cc1 + [H][H] (hydrogen) -> Nc1ccc(C(O)C=C[SiH3])cc1	-9.4
Nc1ccc(C(O)C=C[SiH3])cc1Cl + Cl (hydrogen chloride) -> Nc1ccc(C(O)C=C[SiH3])cc1 + ClCl (chlorine)	30.4
C=C[SiH3] + CC(O)c1ccc(N)cc1 -> Nc1ccc(C(O)C=C[SiH3])cc1 + C (methane)	-4.9
Nc1ccc(C(O)CC(O)[SiH3])cc1 -> Nc1ccc(C(O)C=C[SiH3])cc1 + O (water)	6.9
O=[N+]([O-])c1oc(F)nc1C(F)(F)F + O (water) -> Fc1nc(C(F)(F)F)co1 + O[N+](=O)[O-] (nitric acid)	14.9
Fc1nc(C(F)(F)F)c(Cl)o1 + Cl (hydrogen chloride) -> Fc1nc(C(F)(F)F)co1 + ClCl (chlorine)	21.7
Cc1coc(F)n1 + FC(F)F (fluoroform) -> Fc1nc(C(F)(F)F)co1 + C (methane)	0.0
CC(=O)Nc1nc(S)c(Cl)o1 + Cl (hydrogen chloride) -> CC(=O)Nc1nc(S)co1 + ClCl (chlorine)	24.7
O=C(CCl)Nc1nc(S)co1 + Cl (hydrogen chloride) -> CC(=O)Nc1nc(S)co1 + ClCl (chlorine)	22.9
CC (ethane) + O=CNc1nc(S)co1 -> CC(=O)Nc1nc(S)co1 + C (methane)	-8.9
CC(=O)Nc1nc(S)c([N+](=O)[O-])o1 + O (water) -> CC(=O)Nc1nc(S)co1 + O[N+](=O)[O-] (nitric acid)	25.8
N#CCC(O)(O)c1cccc(F)c1 -> N#CCC(=O)c1cccc(F)c1 + O (water)	6.9
N#CC(Cl)C(=O)c1cccc(F)c1 + Cl (hydrogen chloride) -> N#CCC(=O)c1cccc(F)c1 + ClCl (chlorine)	21.0
N#CCC(O)c1cccc(F)c1 -> N#CCC(=O)c1cccc(F)c1 + [H][H] (hydrogen)	16.5
CN=C(CC#N)c1cccc(F)c1 + O (water) -> N#CCC(=O)c1cccc(F)c1 + CN (methylamine)	1.6
NC(=O)CC(=O)c1cccc(F)c1 -> N#CCC(=O)c1cccc(F)c1 + O (water)	21.5
N#CCC(=O)c1cccc(F)c1Cl + Cl (hydrogen chloride) -> N#CCC(=O)c1cccc(F)c1 + ClCl (chlorine)	23.3
N#CCC(=O)c1cc(F)cc([N+](=O)[O-])c1 + O (water) -> N#CCC(=O)c1cccc(F)c1 + O[N+](=O)[O-] (nitric acid)	27.4
N#CCC(=NO)c1cccc(F)c1 + O (water) -> N#CCC(=O)c1cccc(F)c1 + NO (hydroxylamine)	11.3
CS(=O)(=O)CC(=C=O)OCCl + Cl (hydrogen chloride) -> COC(=C=O)CS(C)(=O)=O + ClCl (chlorine)	31.4
COC(=C=O)C(Cl)S(C)(=O)=O + Cl (hydrogen chloride) -> COC(=C=O)CS(C)(=O)=O + ClCl (chlorine)	24.9
CCS(C)(=O)=O + COC=C=O -> COC(=C=O)CS(C)(=O)=O + C (methane)	-4.2
COC(C)=C=O + CS(C)(=O)=O (dimethyl sulfone) -> COC(=C=O)CS(C)(=O)=O + C (methane)	-1.8